Computed conformers (isolated molecules, atoms numbered as in the SMILES, hydrogens last, from a machine-learned potential, ±0.4 kJ/mol):

CO[C@H]1CCCO[C@H](C)CC1

conformer: shape | ΔE (kJ/mol)
1: C1-O2-C3-C4 157° | 0.0
2: C1-O2-C3-C4 67° | 6.5
3: C1-O2-C3-C4 66° | 7.0
4: C1-O2-C3-C4 158° | 7.0
5: C1-O2-C3-C4 166° | 8.4

CO[C@H]1CCCO[C@H](CC(=O)C2CCCC2)[C@H]1NC(C)=O

1: C1-O2-C3-C4 71°; O7-C8-C9-C10 68°; C8-C9-C10-O11 37°; C9-C10-C12-C13 -173°; C8-C17-N18-C19 -104° | 0.0
2: C1-O2-C3-C4 71°; O7-C8-C9-C10 153°; C8-C9-C10-O11 -27°; C9-C10-C12-C13 179°; C8-C17-N18-C19 -102° | 3.2
3: C1-O2-C3-C4 169°; O7-C8-C9-C10 69°; C8-C9-C10-O11 25°; C9-C10-C12-C13 -62°; C8-C17-N18-C19 -101° | 3.6
4: C1-O2-C3-C4 167°; O7-C8-C9-C10 -58°; C8-C9-C10-O11 -40°; C9-C10-C12-C13 -180°; C8-C17-N18-C19 -68° | 9.6
5: C1-O2-C3-C4 169°; O7-C8-C9-C10 -70°; C8-C9-C10-O11 13°; C9-C10-C12-C13 -64°; C8-C17-N18-C19 -95° | 14.7

CO[C@H]1CCCO[C@@H](CC(=O)C2CCCC2)[C@@H]1NC(C)=O

1: C1-O2-C3-C4 156°; O7-C8-C9-C10 -164°; C8-C9-C10-O11 3°; C9-C10-C12-C13 70°; C8-C17-N18-C19 151° | 0.0
2: C1-O2-C3-C4 78°; O7-C8-C9-C10 -60°; C8-C9-C10-O11 -70°; C9-C10-C12-C13 65°; C8-C17-N18-C19 101° | 10.5
3: C1-O2-C3-C4 -64°; O7-C8-C9-C10 62°; C8-C9-C10-O11 7°; C9-C10-C12-C13 -69°; C8-C17-N18-C19 102° | 11.0
4: C1-O2-C3-C4 74°; O7-C8-C9-C10 -75°; C8-C9-C10-O11 -29°; C9-C10-C12-C13 158°; C8-C17-N18-C19 154° | 15.8
5: C1-O2-C3-C4 76°; O7-C8-C9-C10 69°; C8-C9-C10-O11 -13°; C9-C10-C12-C13 -176°; C8-C17-N18-C19 97° | 17.6